Computed positions (Å) and forces (eV/Å, ±0.009), distorted molecules. Atoms in the order of the SMILES, hydrogens last

## CS/N=C/C=C/[C@H]1CO1

Energy above the relaxed shape: 1.220 eV

atom,x (Å),y (Å),z (Å),Fx (eV/Å),Fy (eV/Å),Fz (eV/Å)
C1,-1.418,1.600,-3.980,-0.003,5.763,-1.282
S2,0.175,1.358,-3.214,-0.756,0.006,-0.708
N3,-0.467,0.807,-1.789,-1.459,0.381,-0.692
C4,0.322,0.446,-0.897,3.082,-0.845,2.483
C5,-0.126,0.015,0.425,-0.131,-1.334,1.140
C6,0.677,-0.527,1.411,2.904,3.066,-4.921
C7,0.304,-0.903,2.680,-1.842,0.268,2.631
C8,1.083,-1.822,3.426,-0.942,-0.643,2.473
O9,1.156,-0.431,3.863,-0.604,-1.332,-1.708
H10,-2.072,2.501,-3.439,1.766,-2.506,-1.117
H11,-2.021,0.779,-4.143,-0.950,-1.990,0.083
H12,-1.200,2.065,-5.038,-0.272,-0.904,1.865
H13,1.450,0.461,-1.021,-1.066,-0.018,0.026
H14,-1.210,-0.012,0.587,0.307,0.229,-0.093
H15,1.819,-0.458,1.221,-1.872,-0.361,0.266
H16,-0.772,-0.820,2.866,0.387,-0.153,0.300
H17,1.950,-2.282,3.038,1.027,-0.052,-0.523
H18,0.526,-2.483,4.114,0.423,0.424,-0.226

## COC(=O)[C@H](C=O)/C=C\c1ccc(C#N)cc1

Energy above the relaxed shape: 11.297 eV

atom,x (Å),y (Å),z (Å),Fx (eV/Å),Fy (eV/Å),Fz (eV/Å)
C1,-2.995,2.745,-2.152,4.421,1.553,-5.921
O2,-2.085,2.084,-1.438,2.842,-2.581,4.653
C3,-0.607,2.239,-1.805,-7.204,-10.879,18.383
O4,-0.470,2.710,-2.722,5.495,9.694,-18.030
C5,0.236,1.322,-0.736,-3.017,5.443,2.139
C6,1.257,2.441,-0.179,-4.934,-2.451,-12.070
O7,1.671,2.600,0.819,4.232,1.470,11.541
C8,1.018,0.433,-1.510,-2.350,-1.417,7.786
C9,1.224,-0.753,-1.014,0.341,-2.557,2.592
C10,0.918,-1.435,0.376,0.382,-0.468,-6.679
C11,0.971,-0.641,1.433,0.267,-0.653,2.759
C12,0.752,-1.375,2.685,-0.182,4.153,1.361
C13,0.389,-2.632,2.764,-1.217,-6.741,-3.175
C14,0.043,-3.585,3.902,7.470,10.379,-22.804
N15,-0.250,-3.849,4.847,-6.898,-7.370,22.154
C16,0.271,-3.372,1.433,0.056,-4.494,2.793
C17,0.578,-2.924,0.250,2.999,13.268,17.249
H18,-2.639,3.834,-2.126,-1.011,-1.006,-0.926
H19,-3.961,2.703,-1.873,-2.977,-0.733,1.408
H20,-2.827,2.193,-3.278,-1.229,2.276,2.157
H21,-0.479,1.020,0.191,1.629,0.117,-2.717
H22,1.553,2.990,-1.081,0.517,0.733,-0.285
H23,1.152,0.518,-2.427,1.533,1.540,-8.036
H24,1.706,-1.264,-1.768,1.084,-2.438,-0.894
H25,1.263,0.441,1.353,-0.377,-1.533,0.617
H26,0.686,-0.804,3.607,0.500,0.083,-0.019
H27,0.155,-4.529,1.311,-0.489,1.891,1.528
H28,0.485,-3.204,-0.526,-1.884,-7.279,-17.567

## C=CO

Energy above the relaxed shape: 0.072 eV

atom,x (Å),y (Å),z (Å),Fx (eV/Å),Fy (eV/Å),Fz (eV/Å)
C1,0.654,0.361,-0.456,0.526,0.771,-1.221
C2,-0.502,-0.224,-0.206,0.649,-0.402,2.204
O3,-0.899,-0.645,1.055,0.077,0.412,-0.649
H4,1.354,0.657,0.312,0.003,-0.143,0.036
H5,0.886,0.634,-1.498,-0.108,-0.160,0.762
H6,-1.194,-0.487,-0.938,-1.022,-0.368,-0.986
H7,-0.246,-0.328,1.690,-0.126,-0.110,-0.147

## CC(C)(C)CC(=N)CC(=O)O

Energy above the relaxed shape: 0.346 eV

atom,x (Å),y (Å),z (Å),Fx (eV/Å),Fy (eV/Å),Fz (eV/Å)
C1,0.194,1.335,-1.117,0.372,0.762,0.189
C2,-0.860,0.974,-0.080,-0.515,0.152,-0.202
C3,-1.926,0.209,-0.805,-1.092,-2.721,1.889
C4,-1.509,2.240,0.528,-0.553,-0.064,-1.369
C5,-0.279,0.155,1.068,1.122,0.610,-0.179
C6,0.462,-1.083,0.676,-1.047,-1.336,-0.037
N7,-0.124,-2.233,0.492,1.121,1.319,0.081
C8,1.944,-0.954,0.558,0.466,-0.876,-1.573
C9,2.718,-2.029,-0.306,-1.171,1.401,0.754
O10,3.791,-1.756,-0.744,0.837,-0.022,-0.248
O11,2.111,-3.174,-0.493,0.040,-0.727,-0.282
H12,0.644,0.460,-1.613,-0.161,0.308,0.297
H13,0.972,1.963,-0.649,-0.041,-0.347,-0.287
H14,-0.280,1.955,-1.883,0.098,-0.123,-0.034
H15,-2.744,-0.131,-0.091,0.822,0.504,-0.557
H16,-2.425,0.778,-1.524,-0.500,0.910,-1.336
H17,-1.575,-0.754,-1.232,0.047,0.738,-0.093
H18,-2.311,2.003,1.246,0.474,-0.012,-0.180
H19,-0.736,2.833,0.982,0.169,0.456,0.391
H20,-1.987,2.838,-0.304,0.541,-0.510,0.864
H21,-1.030,-0.071,1.776,-1.087,-0.454,0.636
H22,0.412,0.806,1.601,0.211,0.089,0.057
H23,-1.121,-2.162,0.638,-0.240,-0.002,0.046
H24,2.379,-1.035,1.530,0.260,0.093,0.840
H25,2.218,0.020,0.148,-0.017,-0.154,0.153
H26,1.185,-3.113,-0.165,-0.158,0.002,0.179

## O=C(C[C@H]1CO1)NCC1CC1

Energy above the relaxed shape: 0.512 eV

atom,x (Å),y (Å),z (Å),Fx (eV/Å),Fy (eV/Å),Fz (eV/Å)
O1,-0.492,-1.866,-0.735,0.031,-1.854,-0.159
C2,-0.712,-0.692,-0.651,-0.792,1.720,-0.038
C3,-2.085,-0.065,-0.799,-1.059,-0.098,1.802
C4,-2.163,1.185,-1.598,0.662,0.237,-0.483
C5,-3.053,2.295,-1.284,2.298,-0.009,-1.669
O6,-1.617,2.400,-1.011,-0.790,-0.656,0.036
N7,0.222,0.223,-0.415,3.361,-1.424,0.446
C8,1.655,-0.199,-0.178,-0.885,2.966,-0.109
C9,1.999,-0.368,1.253,-0.423,1.931,1.491
C10,3.032,-1.330,1.685,1.449,-1.137,-1.464
C11,1.600,-1.618,1.985,-0.096,-0.450,-1.488
H12,-2.724,-0.841,-1.201,-0.241,-0.023,-0.237
H13,-2.484,0.173,0.235,0.508,-0.385,-0.934
H14,-1.833,1.036,-2.619,-0.132,0.278,-0.195
H15,-3.330,2.957,-2.074,-0.419,0.222,-0.314
H16,-3.653,2.234,-0.457,-1.359,-0.061,1.936
H17,0.010,1.164,-0.299,-0.647,1.613,0.145
H18,2.311,0.588,-0.636,-0.626,-0.609,0.353
H19,1.797,-1.070,-0.710,0.254,-1.988,-1.107
H20,1.984,0.593,1.837,-0.183,-1.079,-0.568
H21,3.511,-1.875,0.833,-0.499,0.258,0.979
H22,3.738,-1.105,2.471,-0.237,0.188,0.049
H23,1.290,-1.529,2.982,-0.421,0.060,1.097
H24,1.087,-2.365,1.367,0.249,0.300,0.430

## C[C@H](CN)OO

Energy above the relaxed shape: 0.200 eV

atom,x (Å),y (Å),z (Å),Fx (eV/Å),Fy (eV/Å),Fz (eV/Å)
C1,0.658,-0.631,-1.703,-0.436,0.877,-0.274
C2,0.256,0.214,-0.500,0.791,0.621,-0.501
C3,-0.078,-0.653,0.692,2.087,0.011,0.420
N4,-0.535,0.132,1.839,1.335,1.290,-0.749
O5,-0.833,1.005,-0.952,-0.343,0.098,0.812
O6,-1.008,2.099,0.019,0.366,0.773,-1.667
H7,-0.194,-1.253,-2.006,0.400,0.005,-0.015
H8,0.927,0.059,-2.519,-0.230,-0.406,0.214
H9,1.535,-1.212,-1.470,0.137,-0.423,0.085
H10,1.074,0.931,-0.281,-0.269,-0.442,0.173
H11,-0.852,-1.317,0.401,-0.795,-0.671,-0.176
H12,0.865,-1.279,0.913,-1.293,0.738,-0.220
H13,0.258,0.601,2.304,-0.569,-0.364,-0.470
H14,-0.912,-0.475,2.498,-0.866,-1.098,1.405
H15,-1.188,1.638,0.827,-0.315,-1.010,0.963

## N=C(CCCO)Cc1ccccc1

Energy above the relaxed shape: 0.467 eV

atom,x (Å),y (Å),z (Å),Fx (eV/Å),Fy (eV/Å),Fz (eV/Å)
N1,1.167,-1.334,0.369,0.969,0.316,1.157
C2,0.161,-1.249,-0.386,-0.615,0.305,0.209
C3,0.204,-1.882,-1.723,-0.221,-0.969,-0.505
C4,0.465,-0.900,-2.842,-0.621,-0.591,-2.332
C5,1.869,-0.342,-2.904,-1.060,1.573,0.168
O6,2.096,0.563,-1.826,0.438,-1.080,1.107
C7,-1.109,-0.534,-0.034,-0.313,0.370,1.405
C8,-1.022,0.411,1.187,0.356,-1.580,-2.095
C9,-1.585,0.090,2.374,-0.955,-0.087,1.794
C10,-1.475,0.956,3.486,-1.040,-2.456,-0.612
C11,-0.766,2.067,3.349,2.038,4.248,0.283
C12,-0.141,2.450,2.136,-0.811,-1.959,-0.039
C13,-0.268,1.552,1.069,1.103,2.409,-0.815
H14,1.027,-0.800,1.250,0.006,-0.440,-0.638
H15,-0.741,-2.411,-1.940,0.210,0.289,0.230
H16,0.982,-2.650,-1.718,0.026,0.104,0.028
H17,-0.288,-0.109,-2.872,0.216,0.219,0.327
H18,0.265,-1.427,-3.837,0.384,0.370,1.168
H19,2.002,0.285,-3.785,-0.078,-0.283,-0.188
H20,2.572,-1.136,-2.929,0.855,-0.765,0.074
H21,2.187,-0.013,-1.027,-0.081,0.850,-0.768
H22,-1.869,-1.297,0.129,-0.100,-0.138,0.199
H23,-1.469,0.006,-0.881,-0.124,0.558,-0.745
H24,-2.169,-0.807,2.479,-0.074,-0.254,-0.045
H25,-1.941,0.718,4.423,-0.161,-0.164,0.178
H26,-0.665,2.800,4.179,-0.167,-0.775,-0.474
H27,0.417,3.354,2.034,0.191,0.365,0.059
H28,0.194,1.827,0.089,-0.370,-0.434,0.870

## C=C/C=C\C=C/Cc1ccccc1

Energy above the relaxed shape: 0.451 eV

atom,x (Å),y (Å),z (Å),Fx (eV/Å),Fy (eV/Å),Fz (eV/Å)
C1,4.722,2.650,0.630,0.017,-0.001,-0.007
C2,3.431,2.303,0.710,-0.006,-0.002,0.011
C3,2.651,1.913,-0.449,-0.019,-0.009,-0.013
C4,1.350,1.549,-0.459,0.023,0.002,0.007
C5,0.479,1.488,0.700,0.027,-0.013,-0.042
C6,-0.801,1.080,0.696,-0.165,-0.261,0.002
C7,-1.586,0.586,-0.482,-0.902,-0.795,0.113
C8,-1.977,-0.934,-0.373,8.160,2.961,-0.037
C9,-0.818,-1.805,-0.276,-1.766,-0.318,-0.009
C10,-1.066,-3.167,-0.175,0.646,0.455,-0.019
C11,-2.375,-3.642,-0.164,-0.714,0.130,-0.037
C12,-3.431,-2.745,-0.259,0.018,-0.933,0.079
C13,-3.178,-1.379,-0.363,-4.970,-1.384,0.006
H14,5.286,2.932,1.506,-0.001,0.006,-0.001
H15,5.240,2.655,-0.321,-0.007,-0.001,0.011
H16,2.947,2.308,1.678,-0.002,0.004,-0.002
H17,3.184,1.914,-1.393,-0.001,-0.002,-0.002
H18,0.924,1.275,-1.415,-0.002,0.000,0.002
H19,0.898,1.790,1.651,-0.003,0.019,0.006
H20,-1.330,1.062,1.643,0.027,0.018,-0.017
H21,-1.058,0.788,-1.413,-0.037,-0.210,-0.014
H22,-2.535,1.124,-0.535,0.018,0.218,-0.011
H23,0.200,-1.437,-0.268,-0.195,0.218,-0.025
H24,-0.239,-3.860,-0.099,0.002,-0.035,-0.003
H25,-2.568,-4.702,-0.082,-0.010,0.017,0.001
H26,-4.449,-3.104,-0.249,-0.007,-0.033,0.000
H27,-4.004,-0.683,-0.436,-0.128,-0.052,0.001